## Geometry (calculated, isolated molecules, Å, at the energy minimum)

31
C13H16ClN
Cl 0.647 -6.664 -0.674
C 0.866 -4.212 -1.793
H 0.204 4.178 2.740
H 1.375 1.672 1.361
C -0.772 2.105 1.240
C 0.605 -2.849 -1.849
H -0.896 -4.965 1.000
C -0.467 -4.364 0.211
H -1.384 -2.558 0.871
C 1.151 3.789 0.769
C 1.023 3.661 2.261
C 0.332 -4.961 -0.755
H 1.479 -4.689 -2.543
H 1.928 3.604 2.846
H -0.242 -0.319 -1.948
C -0.756 0.002 0.073
H -1.519 1.519 -1.978
C -0.183 -2.211 -0.884
H 0.106 2.089 -1.552
H -1.319 3.044 -1.104
C -0.935 2.033 -1.215
H 1.029 -2.264 -2.655
C -0.727 -3.003 0.136
N -1.077 1.338 0.043
H 0.419 4.396 0.256
C -0.404 -0.769 -0.977
C 0.677 2.499 1.375
H -0.830 -0.437 1.062
H -1.390 3.008 1.235
H 2.143 3.820 0.346
H -1.079 1.506 2.099
SMILES: CN(/C=C/c1ccc(Cl)cc1)CC1CC1

20
C5H9NO4S
H 3.669 -1.073 0.761
C 3.338 -0.055 0.936
H -1.987 -1.589 0.873
O 1.563 -1.498 -0.372
C 1.172 -0.825 0.552
C -2.343 0.647 -0.287
O -1.673 -0.410 -0.785
N -0.115 -0.750 0.987
H -3.526 2.270 -0.966
H -0.788 -2.158 -0.337
O 1.966 -0.055 1.326
H -0.344 -0.050 1.671
H -3.279 0.978 -2.176
C -2.823 1.554 -1.376
H -1.966 2.082 -1.792
O -2.501 0.825 0.896
H 3.871 0.386 1.771
H 3.241 0.071 -1.396
C -1.168 -1.311 0.218
S 3.691 0.961 -0.505
SMILES: CC(=O)OCNC(=O)OCS